Bonds broken and formed (computed, gas phase, 298.15 K, bond dissociation enthalpies in kJ/mol, ±2 kJ/mol)

C#CC(O)C(O)C=O + chloromethane (CCl) -> C#CC(O)C(C)O + O=CCl
Broken: C-C in C#CC(O)C(O)C=O 336.6, C-Cl in chloromethane (CCl) 349.7
Formed: C-C in C#CC(O)C(C)O 368.3, C-Cl in O=CCl 347.1
ΔH = 686.3 - 715.4 = -29.1 kJ/mol

CC(=O)OCC(N)=O + hydrogen bromide (Br) -> NC(=O)COC(=O)CBr + hydrogen ([H][H])
Broken: C-H in CC(=O)OCC(N)=O 412.8, Br-H in hydrogen bromide (Br) 364.7
Formed: C-Br in NC(=O)COC(=O)CBr 266.1, H-H in hydrogen ([H][H]) 435.4
ΔH = 777.5 - 701.5 = 76.0 kJ/mol

N=C(CF)CC1CO1 + bromine (BrBr) -> FCBr + N=C(Br)CC1CO1
Broken: C-C in N=C(CF)CC1CO1 378.5, Br-Br in bromine (BrBr) 192.5
Formed: C-Br in FCBr 291.9, C-Br in N=C(Br)CC1CO1 299.0
ΔH = 571.0 - 590.9 = -19.9 kJ/mol